**Electron affinities of radicals (computed, gas phase, 298.15 K, ±0.03 eV)**

radical: anion; electron affinity (eV)
CC(C)(C)C(OC=CC=N[O])c1nc(Br)ns1: CC(C)(C)C(OC=CC=N[O-])c1nc(Br)ns1; 2.019
CC(C)(C)C(OC1=CC=C[N]1)C(O)Cc1ncc(C(=O)O)[nH]1: CC(C)(C)C(Oc1ccc[n-]1)C(O)Cc1ncc(C(=O)O)[nH]1; 2.847
CC(C)(C)C(Oc1ccccc1)C1=CN=C[N]1: CC(C)(C)C(Oc1ccccc1)c1cnc[n-]1; 2.916
CC(C)(C)C(N)c1ncnc(Cl)c1[N]c1ccns1: CC(C)(C)C(N)c1ncnc(Cl)c1[N-]c1ccns1; 3.012
CC(C)(C)C(Oc1ccc[nH]1)C(O)CC1=NC=C(C(=O)O)[N]1: CC(C)(C)C(Oc1ccc[nH]1)C(O)Cc1ncc(C(=O)O)[n-]1; 3.911
CC(C)(C)C(Oc1ccc[nH]1)C(O)Cc1ncc(C([O])=O)[nH]1: CC(C)(C)C(Oc1ccc[nH]1)C(O)Cc1ncc(C(=O)[O-])[nH]1; 3.998